**Interaction energies, calculated (gas phase, molecules kept rigid in the shapes that they have in contact, zero with the same shapes far apart, ±0.4 kJ/mol)**

BrBr and C1=CCC=C1, Br···C:

distance (Å)  interaction energy (kJ/mol)
2.54          -10
2.74          -21
2.94          -23
3.14          -22
3.34          -19
3.64          -14
3.94          -10
4.44          -6
4.94          -3
5.94          -1
6.94          0
8.94          0

O=C[O-] and COC, O···H:

distance (Å)  interaction energy (kJ/mol)
1.87          -24
2.07          -37
2.27          -40
2.47          -38
2.67          -35
2.97          -29
3.27          -24
3.77          -18
4.27          -13
5.27          -8
6.27          -6
8.27          -3

O=C(S)CCCl and CCl, C···Cl:

distance (Å)  interaction energy (kJ/mol)
3.03          -9
3.23          -17
3.43          -19
3.63          -18
3.83          -15
4.13          -12
4.43          -9
4.93          -5
5.43          -3
6.43          -1
7.43          -1
9.43          0

O=C[C@@H]1CCN1 and OC=O, N···H:

distance (Å)  interaction energy (kJ/mol)
1.28          -19
1.48          -60
1.68          -69
1.88          -64
2.08          -55
2.38          -41
2.68          -29
3.18          -17
3.68          -10
4.68          -4
5.68          -2
7.68          -1

C#C and [H][H], C···H:

distance (Å)  interaction energy (kJ/mol)
2.74          -1
2.94          -1
3.14          -2
3.34          -1
3.54          -1
3.84          -1
4.14          -1
4.64          0
5.14          0
6.14          0
7.14          0
9.14          0

NCC=C=O and Nc1ccccc1, N···H:

distance (Å)  interaction energy (kJ/mol)
1.75          -14
1.95          -26
2.15          -29
2.35          -27
2.55          -24
2.85          -18
3.15          -14
3.65          -8
4.15          -5
5.15          -2
6.15          -1
8.15          0